# Effects of one substituent (calculated, gas phase, 298.15 K, ±2 kJ/mol)

## Bond dissociation enthalpy

substituent: molecule; product; bond dissociation enthalpy (kJ/mol)
- methyl: Cc1ccc(C2CC2)nn1; Cc1c[c]c(C2CC2)nn1 + [H]; 463
- benzyl: c1ccc(Cc2ccc(C3CC3)nn2)cc1; [c]1cc(Cc2ccccc2)nnc1C1CC1 + [H]; 464
- H: c1cnnc(C2CC2)c1; [c]1ccnnc1C1CC1 + [H]; 464
- vinyl: C=Cc1ccc(C2CC2)nn1; C=Cc1c[c]c(C2CC2)nn1 + [H]; 465
- ethynyl: C#Cc1ccc(C2CC2)nn1; C#Cc1c[c]c(C2CC2)nn1 + [H]; 465
- methylthio: CSc1ccc(C2CC2)nn1; CSc1c[c]c(C2CC2)nn1 + [H]; 465
- bromo: Brc1ccc(C2CC2)nn1; Brc1c[c]c(C2CC2)nn1 + [H]; 466
- mercapto: Sc1ccc(C2CC2)nn1; Sc1c[c]c(C2CC2)nn1 + [H]; 466
- methoxycarbonyl: COC(=O)c1ccc(C2CC2)nn1; COC(=O)c1c[c]c(C2CC2)nn1 + [H]; 466
- acetamido: CC(=O)Nc1ccc(C2CC2)nn1; CC(=O)Nc1c[c]c(C2CC2)nn1 + [H]; 467
- carbamoyl: NC(=O)c1ccc(C2CC2)nn1; NC(=O)c1c[c]c(C2CC2)nn1 + [H]; 467
- cyano: N#Cc1ccc(C2CC2)nn1; N#Cc1c[c]c(C2CC2)nn1 + [H]; 468

- acetyl: CC(=O)COc1cccc(NC(C)=O)c1; CC(=O)COc1[c]ccc(NC(C)=O)c1 + [H]; 475
- carbamoyl: CC(=O)Nc1cccc(OCC(N)=O)c1; CC(=O)Nc1cc[c]c(OCC(N)=O)c1 + [H]; 476
- nitro: CC(=O)Nc1cccc(OC[N+](=O)[O-])c1; CC(=O)Nc1cc[c]c(OC[N+](=O)[O-])c1 + [H]; 477
- cyclopropyl: CC(=O)Nc1cccc(OCC2CC2)c1; CC(=O)Nc1cc[c]c(OCC2CC2)c1 + [H]; 477
- bromo: CC(=O)Nc1cccc(OCBr)c1; CC(=O)Nc1cc[c]c(OCBr)c1 + [H]; 477
- chloro: CC(=O)Nc1cccc(OCCl)c1; CC(=O)Nc1cc[c]c(OCCl)c1 + [H]; 477
- ethyl: CCCOc1cccc(NC(C)=O)c1; CCCOc1[c]ccc(NC(C)=O)c1 + [H]; 477
- vinyl: C=CCOc1cccc(NC(C)=O)c1; C=CCOc1[c]ccc(NC(C)=O)c1 + [H]; 478
- formyl: CC(=O)Nc1cccc(OCC=O)c1; CC(=O)Nc1cc[c]c(OCC=O)c1 + [H]; 478
- cyano: CC(=O)Nc1cccc(OCC#N)c1; CC(=O)Nc1cc[c]c(OCC#N)c1 + [H]; 478
- trifluoromethyl: CC(=O)Nc1cccc(OCC(F)(F)F)c1; CC(=O)Nc1cc[c]c(OCC(F)(F)F)c1 + [H]; 479
- methylsulfonyl: CC(=O)Nc1cccc(OCS(C)(=O)=O)c1; CC(=O)Nc1cc[c]c(OCS(C)(=O)=O)c1 + [H]; 481

## Deprotonation enthalpy

substituent: molecule; product; deprotonation enthalpy (kJ/mol)
- methylsulfonyl: CS(=O)(=O)CC(N)Cc1ccccc1; CS(=O)(=O)CC([NH-])Cc1ccccc1; 1561
- cyano: N#CCC(N)Cc1ccccc1; N#CCC([NH-])Cc1ccccc1; 1580
- acetyl: CC(=O)CC(N)Cc1ccccc1; CC(=O)CC([NH-])Cc1ccccc1; 1596
- acetoxy: CC(=O)OCC(N)Cc1ccccc1; CC(=O)OCC([NH-])Cc1ccccc1; 1605
- aminomethyl: NCCC(N)Cc1ccccc1; [NH-]C(CCN)Cc1ccccc1; 1606
- benzyl: NC(CCc1ccccc1)Cc1ccccc1; [NH-]C(CCc1ccccc1)Cc1ccccc1; 1611
- methylthio: CSCC(N)Cc1ccccc1; CSCC([NH-])Cc1ccccc1; 1613
- methoxycarbonyl: COC(=O)CC(N)Cc1ccccc1; COC(=O)CC([NH-])Cc1ccccc1; 1617
- isopropyl: CC(C)CC(N)Cc1ccccc1; CC(C)CC([NH-])Cc1ccccc1; 1619
- vinyl: C=CCC(N)Cc1ccccc1; C=CCC([NH-])Cc1ccccc1; 1624
- methyl: CCC(N)Cc1ccccc1; CCC([NH-])Cc1ccccc1; 1624
- dimethylamino: CN(C)CC(N)Cc1ccccc1; CN(C)CC([NH-])Cc1ccccc1; 1628